Deprotonation enthalpies, calculated (gas phase, 298.15 K, machine-learned potential, ±0.5 kcal/mol):

CC(=O)NC1CCC(C=O)CC1:

ion formed: atom, deprotonation enthalpy (kcal/mol)
CC(=O)[N-]C1CCC(C=O)CC1: N, 353.8
CC(=O)NC1CC[C-](C=O)CC1: C, 358.9
[CH2-]C(=O)NC1CCC(C=O)CC1: C, 372.3

O=CCOCC(=O)O:

O=CCOCC(=O)[O-]: O, 332.0
O=CCO[CH-]C(=O)O: C, 359.0

CC(CCN)CCc1ccccc1:

CC(CC[NH-])CCc1ccccc1: N, 388.4

CC(=O)NCC(N)CNC(C)=O:

CC(=O)[N-]CC(N)CNC(C)=O: N, 342.4
[CH2-]C(=O)NCC(N)CNC(C)=O: C, 358.5
CC(=O)NCC([NH-])CNC(C)=O: N, 368.4

CS(=O)(=O)CC#CCO:

CS(=O)(=O)[CH-]C#CCO: C, 345.1
CS(=O)(=O)CC#CC[O-]: O, 357.1
[CH2-]S(=O)(=O)CC#CCO: C, 359.2